# Computed conformers (gas phase, atoms numbered as in the SMILES, hydrogens last, ±0.4 kJ/mol)

## COCc1ccnc(-c2cccs2)n1

{"conformer": "1", "shape": "C1-O2-C3-C4 179°; O2-C3-C4-C5 1°; N7-C8-C9-C10 -1°", "delta_e_kj_per_mol": 0.00}
{"conformer": "2", "shape": "C1-O2-C3-C4 -180°; O2-C3-C4-C5 1°; N7-C8-C9-C10 -179°", "delta_e_kj_per_mol": 0.36}
{"conformer": "3", "shape": "C1-O2-C3-C4 77°; O2-C3-C4-C5 19°; N7-C8-C9-C10 -1°", "delta_e_kj_per_mol": 2.35}

## Nc1ncc(CCO)cn1

{"conformer": "1", "shape": "H11-N1-C2-N3 164°; C4-C5-C6-C7 92°; C5-C6-C7-O8 -62°; C6-C7-O8-H18 66°", "delta_e_kj_per_mol": 0.00}
{"conformer": "2", "shape": "H11-N1-C2-N3 -163°; C4-C5-C6-C7 -89°; C5-C6-C7-O8 -180°; C6-C7-O8-H18 180°", "delta_e_kj_per_mol": 3.05}

19
Nc1ncc(CCO)cn1 conformer 1, 0.00 kJ/mol
N 1.3401 -3.2996 -0.8853
C 0.6761 -2.1710 -0.5074
N 0.8875 -1.7347 0.7401
C 0.2715 -0.6012 1.0683
C -0.5461 0.1119 0.1973
C -1.1855 1.4160 0.5702
C -0.3187 2.6109 0.1845
O 0.9252 2.6131 0.8601
C -0.6936 -0.4620 -1.0630
N -0.1023 -1.5923 -1.4332
H 1.0020 -3.7613 -1.7086
H 1.7128 -3.8661 -0.1467
H 0.4323 -0.2459 2.0802
H -2.1538 1.5119 0.0744
H -1.3616 1.4476 1.6460
H -0.1713 2.6263 -0.8998
H -0.8139 3.5367 0.4702
H 1.4281 1.8524 0.5594
H -1.3288 0.0072 -1.8070

19
Nc1ncc(CCO)cn1 conformer 2, 3.05 kJ/mol
N -1.0903 2.2449 2.9250
C -0.7662 1.5838 1.7762
N -1.7005 0.7735 1.2628
C -1.3412 0.0952 0.1772
C -0.0875 0.1964 -0.4163
C 0.3070 -0.6133 -1.6147
C 0.9251 -1.9396 -1.2127
O 1.2673 -2.6307 -2.4036
C 0.7799 1.0883 0.2052
N 0.4647 1.7891 1.2901
H -0.5126 3.0299 3.1609
H -2.0677 2.3024 3.1417
H -2.0977 -0.5548 -0.2495
H -0.5622 -0.8115 -2.2431
H 1.0270 -0.0658 -2.2243
H 1.8099 -1.7601 -0.5943
H 0.2086 -2.5136 -0.6171
H 1.6629 -3.4702 -2.1665
H 1.7734 1.2559 -0.1970

## O=C(O)CCC(=O)NCc1ccccc1

{"conformer": "1", "shape": "O1-C2-O3-H16 1°; O1-C2-C4-C5 -4°; C2-C4-C5-C6 -66°; C4-C5-C6-O7 -34°; C5-C6-N8-C9 -175°", "delta_e_kj_per_mol": 0.00}
{"conformer": "2", "shape": "O1-C2-O3-H16 -1°; O1-C2-C4-C5 11°; C2-C4-C5-C6 67°; C4-C5-C6-O7 30°; C5-C6-N8-C9 -177°", "delta_e_kj_per_mol": 4.46}
{"conformer": "3", "shape": "O1-C2-O3-H16 1°; O1-C2-C4-C5 -3°; C2-C4-C5-C6 -68°; C4-C5-C6-O7 -42°; C5-C6-N8-C9 -177°", "delta_e_kj_per_mol": 5.32}
{"conformer": "4", "shape": "O1-C2-O3-H16 0°; O1-C2-C4-C5 6°; C2-C4-C5-C6 77°; C4-C5-C6-O7 86°; C5-C6-N8-C9 174°; hydrogen bond N8-H···O1 2.24 Å", "delta_e_kj_per_mol": 6.02}
{"conformer": "5", "shape": "O1-C2-O3-H16 -179°; O1-C2-C4-C5 121°; C2-C4-C5-C6 84°; C4-C5-C6-O7 -30°; C5-C6-N8-C9 177°; hydrogen bond O3-H···O7 1.70 Å", "delta_e_kj_per_mol": 7.32}

## COc1ccc(NC(=S)NCCl)cc1

{"conformer": "1", "shape": "C1-O2-C3-C4 -2°; C5-C6-N7-C8 -59°; C6-N7-C8-S9 171°; N7-C8-N10-C11 166°; C8-N10-C11-Cl12 -89°", "delta_e_kj_per_mol": 0.00}
{"conformer": "2", "shape": "C1-O2-C3-C4 180°; C5-C6-N7-C8 -67°; C6-N7-C8-S9 179°; N7-C8-N10-C11 -170°; C8-N10-C11-Cl12 86°", "delta_e_kj_per_mol": 1.17}
{"conformer": "3", "shape": "C1-O2-C3-C4 0°; C5-C6-N7-C8 -66°; C6-N7-C8-S9 179°; N7-C8-N10-C11 -170°; C8-N10-C11-Cl12 86°", "delta_e_kj_per_mol": 1.53}
{"conformer": "4", "shape": "C1-O2-C3-C4 179°; C5-C6-N7-C8 -55°; C6-N7-C8-S9 -1°; N7-C8-N10-C11 -6°; C8-N10-C11-Cl12 75°", "delta_e_kj_per_mol": 10.15}
{"conformer": "5", "shape": "C1-O2-C3-C4 3°; C5-C6-N7-C8 -46°; C6-N7-C8-S9 -1°; N7-C8-N10-C11 -5°; C8-N10-C11-Cl12 74°", "delta_e_kj_per_mol": 10.29}

## c1c[nH]c(CCc2nccc3cc4c(cc23)CCCC4)c1

{"conformer": "1", "shape": "N3-C4-C5-C6 -71°; C4-C5-C6-C7 79°; C5-C6-C7-N8 -2°; hydrogen bond N3-H···N8 2.13 Å", "delta_e_kj_per_mol": 0.00}
{"conformer": "2", "shape": "N3-C4-C5-C6 73°; C4-C5-C6-C7 -77°; C5-C6-C7-N8 -1°; hydrogen bond N3-H···N8 2.14 Å", "delta_e_kj_per_mol": 0.06}
{"conformer": "3", "shape": "N3-C4-C5-C6 -74°; C4-C5-C6-C7 77°; C5-C6-C7-N8 2°; hydrogen bond N3-H···N8 2.15 Å", "delta_e_kj_per_mol": 0.08}
{"conformer": "4", "shape": "N3-C4-C5-C6 29°; C4-C5-C6-C7 -83°; C5-C6-C7-N8 97°; hydrogen bond N3-H···N8 2.03 Å", "delta_e_kj_per_mol": 2.13}
{"conformer": "5", "shape": "N3-C4-C5-C6 31°; C4-C5-C6-C7 -85°; C5-C6-C7-N8 96°; hydrogen bond N3-H···N8 2.04 Å", "delta_e_kj_per_mol": 2.23}

## NC(=O)c1cccc(C(=O)NC[N+](=O)[O-])c1

{"conformer": "1", "shape": "H17-N1-C2-O3 165°; N1-C2-C4-C5 165°; C7-C8-C9-O10 161°; C8-C9-N11-C12 -172°; C9-N11-C12-N13 76°", "delta_e_kj_per_mol": 0.00}
{"conformer": "2", "shape": "H17-N1-C2-O3 -8°; N1-C2-C4-C5 -163°; C7-C8-C9-O10 151°; C8-C9-N11-C12 168°; C9-N11-C12-N13 -86°", "delta_e_kj_per_mol": 1.61}
{"conformer": "3", "shape": "H17-N1-C2-O3 -158°; N1-C2-C4-C5 -159°; C7-C8-C9-O10 33°; C8-C9-N11-C12 -164°; C9-N11-C12-N13 86°", "delta_e_kj_per_mol": 2.42}
{"conformer": "4", "shape": "H17-N1-C2-O3 157°; N1-C2-C4-C5 159°; C7-C8-C9-O10 -24°; C8-C9-N11-C12 -172°; C9-N11-C12-N13 75°", "delta_e_kj_per_mol": 2.99}
{"conformer": "5", "shape": "H17-N1-C2-O3 -159°; N1-C2-C4-C5 23°; C7-C8-C9-O10 159°; C8-C9-N11-C12 -172°; C9-N11-C12-N13 78°", "delta_e_kj_per_mol": 6.61}